**Computed geometry and vibrations (gas phase, Å, at the energy minimum)**

CSc1cc(CCl)cnc1OC(F)(F)F, C8H7ClF3NOS

Vibrational wavenumbers, cm⁻¹: 23, 34, 50, 56, 97, 108, 128, 160, 175, 208, 253, 283, 334, 392, 415, 445, 455, 479, 542, 580, 620, 630, 693, 722, 728, 745, 775, 833, 909, 931, 943, 956, 971, 981, 1000, 1103, 1174, 1217, 1244, 1258, 1270, 1280, 1287, 1311, 1332, 1356, 1433, 1472, 1479, 1496, 1496, 1620, 1638, 3059, 3097, 3151, 3160, 3168, 3178, 3188
Zero-point energy: 91.7 kcal/mol
Entropy at 298.15 K (vibrations below 60 cm^-1 counted as 60): 517.8 J/(mol K)
Rotational constants (GHz): 0.730, 0.272, 0.218

22
CSc1cc(CCl)cnc1OC(F)(F)F C8H7ClF3NOS
C -0.166 -2.844 1.497
S 1.183 -1.650 1.625
C 0.678 -0.423 0.468
C 1.500 -0.090 -0.595
C 1.143 0.938 -1.471
C 2.007 1.307 -2.629
Cl 1.863 0.104 -3.954
C -0.058 1.586 -1.242
N -0.876 1.285 -0.225
C -0.506 0.328 0.587
O -1.311 -0.003 1.650
C -2.458 0.694 1.884
F -3.334 0.580 0.899
F -2.238 1.978 2.113
F -2.989 0.161 2.974
H -0.284 -3.174 0.469
H 0.134 -3.689 2.113
H -1.093 -2.429 1.879
H 2.419 -0.643 -0.743
H 1.719 2.266 -3.049
H 3.057 1.332 -2.358
H -0.388 2.386 -1.892

O=S(=O)(NCO)c1cccnn1, C5H7N3O3S

Vibrational wavenumbers, cm⁻¹: 40, 88, 113, 154, 180, 255, 281, 302, 354, 371, 404, 466, 531, 557, 558, 616, 638, 680, 757, 766, 824, 875, 975, 1022, 1029, 1042, 1069, 1096, 1101, 1114, 1164, 1180, 1208, 1232, 1269, 1399, 1408, 1418, 1455, 1465, 1485, 1523, 1598, 1613, 3079, 3144, 3201, 3215, 3229, 3589, 3654
Zero-point energy: 86.9 kcal/mol
Entropy at 298.15 K (vibrations below 60 cm^-1 counted as 60): 426.2 J/(mol K)
Rotational constants (GHz): 1.309, 0.743, 0.531

19
O=S(=O)(NCO)c1cccnn1 C5H7N3O3S
O 2.420 -0.859 -0.734
S 1.016 -1.099 -0.693
O 0.473 -2.385 -0.417
N 0.398 -0.594 -2.089
C -0.990 -0.833 -2.481
O -1.844 0.222 -2.174
C 0.406 -0.029 0.606
C 1.255 0.333 1.650
C 0.692 1.096 2.647
C -0.655 1.436 2.513
N -1.411 1.073 1.482
N -0.866 0.327 0.523
H 0.843 0.234 -2.458
H -1.280 -1.772 -2.011
H -1.005 -0.946 -3.561
H -1.840 0.309 -1.208
H 2.289 0.023 1.645
H 1.261 1.428 3.503
H -1.162 2.034 3.256

COC(=O)CSSCCc1ccccc1, C11H14O2S2

Vibrational wavenumbers, cm⁻¹: 12, 21, 23, 42, 72, 78, 128, 149, 164, 184, 200, 242, 283, 330, 356, 396, 398, 411, 495, 520, 571, 574, 629, 654, 688, 710, 759, 769, 781, 859, 891, 898, 909, 936, 944, 986, 1003, 1019, 1033, 1037, 1051, 1097, 1153, 1173, 1185, 1195, 1198, 1200, 1225, 1227, 1236, 1304, 1332, 1336, 1360, 1374, 1431, 1456, 1478, 1485, 1493, 1497, 1508, 1534, 1633, 1655, 1800, 3041, 3046, 3056, 3068, 3101, 3124, 3133, 3151, 3161, 3172, 3184, 3184, 3194, 3206
Zero-point energy: 145.2 kcal/mol
Entropy at 298.15 K (vibrations below 60 cm^-1 counted as 60): 538.8 J/(mol K)
Rotational constants (GHz): 1.252, 0.218, 0.204

29
COC(=O)CSSCCc1ccccc1 C11H14O2S2
C -0.823 4.886 1.937
O -0.693 3.678 2.696
C -0.841 2.553 1.981
O -1.053 2.536 0.798
C -0.717 1.353 2.892
S -0.661 -0.237 2.049
S 1.203 -0.278 1.247
C 1.021 0.458 -0.408
C -0.067 -0.171 -1.271
C 0.160 -1.630 -1.550
C -0.553 -2.612 -0.866
C -0.310 -3.962 -1.100
C 0.651 -4.347 -2.027
C 1.367 -3.375 -2.719
C 1.120 -2.028 -2.480
H -0.069 4.922 1.156
H -1.809 4.942 1.485
H -0.679 5.692 2.647
H -1.595 1.328 3.541
H 0.157 1.472 3.528
H 0.854 1.526 -0.308
H 2.008 0.291 -0.848
H -1.029 -0.019 -0.781
H -0.097 0.386 -2.210
H -1.302 -2.316 -0.142
H -0.871 -4.711 -0.559
H 0.841 -5.395 -2.212
H 2.111 -3.666 -3.447
H 1.675 -1.276 -3.027

CP(C)CCC(F)(F)F, C5H10F3P

Vibrational wavenumbers, cm⁻¹: 34, 60, 104, 122, 190, 197, 218, 236, 281, 294, 367, 410, 544, 560, 640, 688, 728, 744, 765, 825, 851, 872, 909, 964, 979, 1071, 1103, 1171, 1250, 1252, 1301, 1318, 1332, 1346, 1411, 1464, 1469, 1475, 1478, 1483, 1492, 3023, 3026, 3035, 3068, 3091, 3113, 3114, 3123, 3127, 3128
Zero-point energy: 92.7 kcal/mol
Entropy at 298.15 K (vibrations below 60 cm^-1 counted as 60): 434.1 J/(mol K)
Rotational constants (GHz): 2.804, 0.590, 0.560

19
CP(C)CCC(F)(F)F C5H10F3P
C 1.278 1.012 -2.087
P 0.791 1.253 -0.334
C 2.126 0.282 0.471
C -0.571 0.008 -0.272
C -1.155 -0.129 1.128
C -2.300 -1.101 1.180
F -1.928 -2.337 0.818
F -3.302 -0.741 0.367
F -2.809 -1.191 2.415
H 0.492 1.389 -2.739
H 2.185 1.579 -2.293
H 1.458 -0.040 -2.317
H 3.076 0.793 0.317
H 2.197 -0.727 0.061
H 1.957 0.221 1.545
H -0.206 -0.958 -0.628
H -1.347 0.344 -0.960
H -0.410 -0.485 1.839
H -1.531 0.828 1.490

COC(=O)COCCC(=O)O, C6H10O5

Vibrational wavenumbers, cm⁻¹: 18, 35, 50, 64, 114, 145, 164, 231, 249, 311, 319, 355, 460, 531, 562, 589, 639, 673, 714, 832, 868, 906, 1012, 1025, 1036, 1078, 1105, 1179, 1186, 1204, 1220, 1240, 1251, 1288, 1311, 1327, 1409, 1425, 1445, 1461, 1475, 1481, 1498, 1509, 1520, 1812, 1822, 3016, 3024, 3064, 3067, 3089, 3110, 3129, 3150, 3183, 3770
Zero-point energy: 105.4 kcal/mol
Entropy at 298.15 K (vibrations below 60 cm^-1 counted as 60): 460.7 J/(mol K)
Rotational constants (GHz): 3.891, 0.395, 0.377

21
COC(=O)COCCC(=O)O C6H10O5
C 0.464 3.325 -2.511
O -0.013 1.983 -2.351
C -0.084 1.566 -1.078
O 0.220 2.237 -0.128
C -0.598 0.139 -1.031
O -0.738 -0.353 0.264
C 0.499 -0.655 0.891
C 0.177 -1.457 2.125
C -0.326 -2.833 1.779
O -0.076 -3.436 0.769
O -1.078 -3.353 2.770
H -0.184 4.021 -1.985
H 1.474 3.413 -2.121
H 0.447 3.514 -3.578
H 0.070 -0.484 -1.635
H -1.580 0.121 -1.501
H 1.021 0.265 1.156
H 1.121 -1.246 0.212
H 1.072 -1.585 2.736
H -0.562 -0.943 2.735
H -1.327 -4.240 2.482

O=C(CCC(=O)C(F)F)Oc1ccccc1, C11H10F2O3

Vibrational wavenumbers, cm⁻¹: 14, 22, 23, 44, 68, 95, 104, 165, 201, 243, 270, 286, 363, 412, 418, 420, 504, 548, 557, 594, 612, 624, 685, 698, 704, 766, 774, 838, 844, 887, 934, 970, 983, 1000, 1004, 1021, 1044, 1069, 1094, 1105, 1142, 1172, 1177, 1185, 1211, 1230, 1239, 1268, 1322, 1348, 1374, 1381, 1401, 1421, 1450, 1466, 1491, 1530, 1645, 1649, 1793, 1816, 3060, 3072, 3106, 3130, 3133, 3187, 3194, 3204, 3210, 3215
Zero-point energy: 121.8 kcal/mol
Entropy at 298.15 K (vibrations below 60 cm^-1 counted as 60): 517.4 J/(mol K)
Rotational constants (GHz): 1.498, 0.214, 0.203

26
O=C(CCC(=O)C(F)F)Oc1ccccc1 C11H10F2O3
O 0.923 0.589 0.384
C -0.016 0.010 0.854
C -0.989 0.595 1.843
C -0.954 2.109 1.806
C -1.426 2.635 0.478
O -1.822 1.941 -0.426
C -1.421 4.153 0.295
F -0.197 4.649 0.587
F -2.302 4.697 1.173
O -0.331 -1.280 0.584
C 0.460 -1.930 -0.366
C 1.275 -2.965 0.057
C 2.021 -3.661 -0.890
C 1.944 -3.313 -2.234
C 1.115 -2.270 -2.636
C 0.363 -1.571 -1.700
H -1.982 0.211 1.622
H -0.712 0.232 2.834
H 0.056 2.486 1.975
H -1.586 2.541 2.584
H -1.699 4.435 -0.718
H 1.319 -3.215 1.106
H 2.662 -4.472 -0.575
H 2.527 -3.852 -2.966
H 1.055 -1.997 -3.680
H -0.284 -0.756 -1.990